Bond dissociation enthalpies, computed (isolated molecules, 298.15 K, ±0.5 kcal/mol):

CCN1CCC(C)C1

bond	radicals formed	bond dissociation enthalpy (kcal/mol)
C-N	[CH2]C (ethyl radical) + CC1CC[N]C1	77.5
C-C	[CH3] (methyl radical) + [CH2]N1CCC(C)C1	81.3
C-C	CCN1C[CH]CC1 + [CH3] (methyl radical)	87.1
C-H	CCN1[CH]CC(C)C1 + [H] (hydrogen atom)	90.6
C-H	CCN1[CH]C(C)CC1 + [H] (hydrogen atom)	90.9
C-H	C[CH]N1CCC(C)C1 + [H] (hydrogen atom)	91.8
C-H	CCN1CC[C](C)C1 + [H] (hydrogen atom)	95.6
C-H	CCN1C[CH]C(C)C1 + [H] (hydrogen atom)	97.5
C-H	[CH2]CN1CCC(C)C1 + [H] (hydrogen atom)	101.4
C-H	[CH2]C1CCN(CC)C1 + [H] (hydrogen atom)	101.5

CCN1CCC(C=O)C1

bond	radicals formed	bond dissociation enthalpy (kcal/mol)
C-N	[CH2]C (ethyl radical) + O=CC1CC[N]C1	78.1
C-C	CCN1C[CH]CC1 + [CH]=O (formyl radical)	81.3
C-C	[CH3] (methyl radical) + [CH2]N1CCC(C=O)C1	82.6
C-H	CCN1CC[C](C=O)C1 + [H] (hydrogen atom)	86.6
C-H	CCN1CCC([C]=O)C1 + [H] (hydrogen atom)	89.6
C-H	CCN1[CH]C(C=O)CC1 + [H] (hydrogen atom)	89.8
C-H	CCN1[CH]CC(C=O)C1 + [H] (hydrogen atom)	91.4
C-H	C[CH]N1CCC(C=O)C1 + [H] (hydrogen atom)	92.8
C-H	CCN1C[CH]C(C=O)C1 + [H] (hydrogen atom)	98.4
C-H	[CH2]CN1CCC(C=O)C1 + [H] (hydrogen atom)	101.6

CCN1CCC(CN)C1

bond	radicals formed	bond dissociation enthalpy (kcal/mol)
C-N	[CH2]C (ethyl radical) + NCC1CC[N]C1	78.1
C-C	CCN1C[CH]CC1 + [CH2]N	80.0
C-C	[CH3] (methyl radical) + [CH2]N1CCC(CN)C1	81.9
C-N	[CH2]C1CCN(CC)C1 + [NH2] (amino radical)	85.9
C-H	CCN1CCC([CH]N)C1 + [H] (hydrogen atom)	90.6
C-H	CCN1[CH]C(CN)CC1 + [H] (hydrogen atom)	90.9
C-H	CCN1[CH]CC(CN)C1 + [H] (hydrogen atom)	91.1
C-H	C[CH]N1CCC(CN)C1 + [H] (hydrogen atom)	92.3
C-H	CCN1CC[C](CN)C1 + [H] (hydrogen atom)	96.5
C-H	CCN1C[CH]C(CN)C1 + [H] (hydrogen atom)	97.7
N-H	CCN1CCC(C[NH])C1 + [H] (hydrogen atom)	98.9
C-H	[CH2]CN1CCC(CN)C1 + [H] (hydrogen atom)	101.5

CCN1CCC(CO)C1

bond	radicals formed	bond dissociation enthalpy (kcal/mol)
C-N	[CH2]C (ethyl radical) + OCC1CC[N]C1	80.6
C-C	[CH3] (methyl radical) + [CH2]N1CCC(CO)C1	83.6
C-C	CCN1C[CH]CC1 + [CH2]O	87.0
C-H	CCN1[CH]C(CO)CC1 + [H] (hydrogen atom)	92.7
C-H	CCN1[CH]CC(CO)C1 + [H] (hydrogen atom)	93.1
C-H	C[CH]N1CCC(CO)C1 + [H] (hydrogen atom)	93.5
C-H	CCN1CCC([CH]O)C1 + [H] (hydrogen atom)	94.1
C-O	[CH2]C1CCN(CC)C1 + [OH] (hydroxyl radical)	97.2
C-H	CCN1C[CH]C(CO)C1 + [H] (hydrogen atom)	98.2
C-H	CCN1CC[C](CO)C1 + [H] (hydrogen atom)	99.5
C-H	[CH2]CN1CCC(CO)C1 + [H] (hydrogen atom)	101.6
O-H	CCN1CCC(C[O])C1 + [H] (hydrogen atom)	106.6

CCN1CCC(Cl)C1

bond	radicals formed	bond dissociation enthalpy (kcal/mol)
C-N	[CH2]C (ethyl radical) + ClC1CC[N]C1	77.3
C-C	[CH3] (methyl radical) + [CH2]N1CCC(Cl)C1	82.2
C-Cl	CCN1C[CH]CC1 + [Cl] (chlorine atom)	82.8
C-H	CCN1[CH]C(Cl)CC1 + [H] (hydrogen atom)	87.2
C-H	CCN1[CH]CC(Cl)C1 + [H] (hydrogen atom)	91.1
C-H	C[CH]N1CCC(Cl)C1 + [H] (hydrogen atom)	92.4
C-H	CCN1CC[C](Cl)C1 + [H] (hydrogen atom)	95.4
C-H	CCN1C[CH]C(Cl)C1 + [H] (hydrogen atom)	97.6
C-H	[CH2]CN1CCC(Cl)C1 + [H] (hydrogen atom)	101.5

CCN1CCC(N)C1

bond	radicals formed	bond dissociation enthalpy (kcal/mol)
C-N	[CH2]C (ethyl radical) + NC1CC[N]C1	77.9
C-C	[CH3] (methyl radical) + [CH2]N1CCC(N)C1	82.1
C-N	CCN1C[CH]CC1 + [NH2] (amino radical)	84.8
C-H	CCN1[CH]C(N)CC1 + [H] (hydrogen atom)	91.0
C-H	CCN1[CH]CC(N)C1 + [H] (hydrogen atom)	91.5
C-H	CCN1CC[C](N)C1 + [H] (hydrogen atom)	91.7
C-H	C[CH]N1CCC(N)C1 + [H] (hydrogen atom)	92.4
C-H	CCN1C[CH]C(N)C1 + [H] (hydrogen atom)	97.7
N-H	CCN1CCC([NH])C1 + [H] (hydrogen atom)	99.8
C-H	[CH2]CN1CCC(N)C1 + [H] (hydrogen atom)	101.5